Calculated proton affinities (gas phase, 298.15 K, from a machine-learned potential, ±0.5 kcal/mol):

COCN=CCC(F)(F)F:

| ion formed | atom | proton affinity (kcal/mol) |
| --- | --- | --- |
| COC[NH+]=CCC(F)(F)F | N | 213.0 |
| C[OH+]CN=CCC(F)(F)F | O | 190.9 |

COCN=CCC(N)=O:

| ion formed | atom | proton affinity (kcal/mol) |
| --- | --- | --- |
| COC[NH+]=CCC(N)=O | N | 230.6 |
| C[OH+]CN=CCC(N)=O | O | 207.7 |